## Conformers of CN[C@H]1CCCC[C@H](C(F)F)CN1, calculated (isolated molecules, atoms numbered as in the SMILES, hydrogens last, ±0.1 kcal/mol)

conformer: shape | energy above the lowest (kcal/mol)
- 1: C1-N2-C3-C4 -178°; C7-C8-C9-F10 173° | 0.00
- 2: C1-N2-C3-C4 68°; C7-C8-C9-F10 173° | 1.13
- 3: C1-N2-C3-C4 163°; C7-C8-C9-F10 -179° | 1.98
- 4: C1-N2-C3-C4 171°; C7-C8-C9-F10 -70° | 2.58
- 5: C1-N2-C3-C4 -72°; C7-C8-C9-F10 57° | 2.60